Heats of reaction, computed (isolated molecules, 298.15 K, ±3 kJ/mol):

reaction: ΔH (kJ/mol)
CC(=O)OCOCOC(C)=O + chlorine, ClCl → CC(=O)OCOCOC(=O)CCl + hydrogen chloride, Cl: -99
CC(=O)OCOCOC(C)=O + methane, C → ethane, CC + CC(=O)OCOCOC=O: 42
CC(=O)OCOCOC(C)=O + chlorine, ClCl → CC(=O)OCOC(Cl)OC(C)=O + hydrogen chloride, Cl: -132
CC(=O)OCOCOC(C)=O + water, O → acetic acid, CC(=O)O + CC(=O)OCOCO: -9
CC(=O)OCOCS + chlorine, ClCl → CC(=O)OC(Cl)OCS + hydrogen chloride, Cl: -117
CC(=O)OCOCS + water, O → acetic acid, CC(=O)O + OCOCS: 6
CC(=O)OCOCS + methane, C → ethane, CC + O=COCOCS: 43
CC(=O)OCOCS + chlorine, ClCl → O=C(CCl)OCOCS + hydrogen chloride, Cl: -88
CC(=O)OCOC[N+](=O)[O-] + chlorine, ClCl → O=C(CCl)OCOC[N+](=O)[O-] + hydrogen chloride, Cl: -93
CC(=O)OCOC[N+](=O)[O-] + chlorine, ClCl → CC(=O)OC(Cl)OC[N+](=O)[O-] + hydrogen chloride, Cl: -119
CC(=O)OCOC[N+](=O)[O-] + water, O → acetic acid, CC(=O)O + O=[N+]([O-])COCO: 4
CC(=O)OCOC[N+](=O)[O-] + methane, C → ethane, CC + O=COCOC[N+](=O)[O-]: 45
CC(=O)OCOCc1ccc(F)cc1 + chlorine, ClCl → CC(=O)OCOCc1ccc(F)cc1Cl + hydrogen chloride, Cl: -118
CC(=O)OCOCc1ccc(F)cc1 + chlorine, ClCl → O=C(CCl)OCOCc1ccc(F)cc1 + hydrogen chloride, Cl: -100
CC(=O)OCOCc1ccc(F)cc1 + methane, C → ethane, CC + O=COCOCc1ccc(F)cc1: 46
CC(=O)OCOCc1ccc(F)cc1 + water, O → acetic acid, CC(=O)O + OCOCc1ccc(F)cc1: 9